# Calculated electron affinities of radicals (gas phase, 298.15 K, ±1.9 kJ/mol)

radical                  anion                     electron affinity (kJ/mol)
CC(C)([NH])CCN           CC(C)([NH-])CCN           116
CC(C)(N)CC[NH]           CC(C)(N)CC[NH-]           109
[C]#Cc1ccc(Br)o1         [C-]#Cc1ccc(Br)o1         313
C[CH]C(=O)C[N+](=O)[O-]  C[CH-]C(=O)C[N+](=O)[O-]  223
C=CC(=O)[CH]C(F)F        C=CC(=O)[CH-]C(F)F        264